Effects of one substituent (calculated, isolated molecules, 298.15 K, machine-learned potential, ±0.5 kcal/mol)

Bond dissociation enthalpy

{"substituent": "tert-butyl", "molecule": "CC(C)(C)c1ccccc1CN", "product": "CC(C)(C)c1ccc[c]c1CN + [H]", "bond_dissociation_enthalpy_kcal_per_mol": 111.6}
{"substituent": "dimethylamino", "molecule": "CN(C)c1ccccc1CN", "product": "CN(C)c1ccc[c]c1CN + [H]", "bond_dissociation_enthalpy_kcal_per_mol": 112.0}
{"substituent": "phenyl", "molecule": "NCc1ccccc1-c1ccccc1", "product": "NCc1[c]cccc1-c1ccccc1 + [H]", "bond_dissociation_enthalpy_kcal_per_mol": 112.1}
{"substituent": "ethyl", "molecule": "CCc1ccccc1CN", "product": "CCc1ccc[c]c1CN + [H]", "bond_dissociation_enthalpy_kcal_per_mol": 112.1}
{"substituent": "methylthio", "molecule": "CSc1ccccc1CN", "product": "CSc1ccc[c]c1CN + [H]", "bond_dissociation_enthalpy_kcal_per_mol": 112.2}
{"substituent": "mercapto", "molecule": "NCc1ccccc1S", "product": "NCc1[c]cccc1S + [H]", "bond_dissociation_enthalpy_kcal_per_mol": 112.2}
{"substituent": "hydroxy", "molecule": "NCc1ccccc1O", "product": "NCc1[c]cccc1O + [H]", "bond_dissociation_enthalpy_kcal_per_mol": 112.2}
{"substituent": "carbamoyl", "molecule": "NCc1ccccc1C(N)=O", "product": "NCc1[c]cccc1C(N)=O + [H]", "bond_dissociation_enthalpy_kcal_per_mol": 112.3}
{"substituent": "H", "molecule": "aminomethylbenzene (NCc1ccccc1)", "product": "NCc1[c]cccc1 + [H]", "bond_dissociation_enthalpy_kcal_per_mol": 112.4}
{"substituent": "vinyl", "molecule": "C=Cc1ccccc1CN", "product": "C=Cc1ccc[c]c1CN + [H]", "bond_dissociation_enthalpy_kcal_per_mol": 112.4}
{"substituent": "acetamido", "molecule": "CC(=O)Nc1ccccc1CN", "product": "CC(=O)Nc1ccc[c]c1CN + [H]", "bond_dissociation_enthalpy_kcal_per_mol": 112.4}
{"substituent": "acetoxy", "molecule": "CC(=O)Oc1ccccc1CN", "product": "CC(=O)Oc1ccc[c]c1CN + [H]", "bond_dissociation_enthalpy_kcal_per_mol": 112.5}
{"substituent": "carboxy", "molecule": "NCc1ccccc1C(=O)O", "product": "NCc1[c]cccc1C(=O)O + [H]", "bond_dissociation_enthalpy_kcal_per_mol": 112.5}
{"substituent": "chloro", "molecule": "NCc1ccccc1Cl", "product": "NCc1[c]cccc1Cl + [H]", "bond_dissociation_enthalpy_kcal_per_mol": 112.5}
{"substituent": "ethynyl", "molecule": "C#Cc1ccccc1CN", "product": "C#Cc1ccc[c]c1CN + [H]", "bond_dissociation_enthalpy_kcal_per_mol": 112.7}
{"substituent": "methoxycarbonyl", "molecule": "COC(=O)c1ccccc1CN", "product": "COC(=O)c1ccc[c]c1CN + [H]", "bond_dissociation_enthalpy_kcal_per_mol": 112.7}
{"substituent": "formyl", "molecule": "NCc1ccccc1C=O", "product": "NCc1[c]cccc1C=O + [H]", "bond_dissociation_enthalpy_kcal_per_mol": 112.8}
{"substituent": "fluoro", "molecule": "NCc1ccccc1F", "product": "NCc1[c]cccc1F + [H]", "bond_dissociation_enthalpy_kcal_per_mol": 112.8}
{"substituent": "nitro", "molecule": "NCc1ccccc1[N+](=O)[O-]", "product": "NCc1[c]cccc1[N+](=O)[O-] + [H]", "bond_dissociation_enthalpy_kcal_per_mol": 113.0}
{"substituent": "cyano", "molecule": "N#Cc1ccccc1CN", "product": "N#Cc1ccc[c]c1CN + [H]", "bond_dissociation_enthalpy_kcal_per_mol": 113.2}

Proton affinity

{"substituent": "cyano", "molecule": "C=CNC(=O)NC#N", "product": "C=CNC(=[OH+])NC#N", "proton_affinity_kcal_per_mol": 192.2}
{"substituent": "methylsulfonyl", "molecule": "C=CNC(=O)NS(C)(=O)=O", "product": "C=CNC(=[OH+])NS(C)(=O)=O", "proton_affinity_kcal_per_mol": 204.4}
{"substituent": "propynyl", "molecule": "C=CNC(=O)NC#CC", "product": "C=CNC(=[OH+])NC#CC", "proton_affinity_kcal_per_mol": 209.2}
{"substituent": "H", "molecule": "C=CNC(N)=O", "product": "C=CNC(N)=[OH+]", "proton_affinity_kcal_per_mol": 210.1}
{"substituent": "4-fluorophenyl", "molecule": "C=CNC(=O)Nc1ccc(F)cc1", "product": "C=CNC(=[OH+])Nc1ccc(F)cc1", "proton_affinity_kcal_per_mol": 214.7}
{"substituent": "carboxymethyl", "molecule": "C=CNC(=O)NCC(=O)O", "product": "C=CNC(=[OH+])NCC(=O)O", "proton_affinity_kcal_per_mol": 216.3}

{"substituent": "nitro", "molecule": "NC(C(=O)OC[N+](=O)[O-])C1CC1", "product": "[NH3+]C(C(=O)OC[N+](=O)[O-])C1CC1", "proton_affinity_kcal_per_mol": 215.9}
{"substituent": "trifluoromethyl", "molecule": "NC(C(=O)OCC(F)(F)F)C1CC1", "product": "[NH3+]C(C(=O)OCC(F)(F)F)C1CC1", "proton_affinity_kcal_per_mol": 217.9}
{"substituent": "chloro", "molecule": "NC(C(=O)OCCl)C1CC1", "product": "[NH3+]C(C(=O)OCCl)C1CC1", "proton_affinity_kcal_per_mol": 219.2}
{"substituent": "mercapto", "molecule": "NC(C(=O)OCS)C1CC1", "product": "[NH3+]C(C(=O)OCS)C1CC1", "proton_affinity_kcal_per_mol": 220.8}
{"substituent": "methoxy", "molecule": "COCOC(=O)C(N)C1CC1", "product": "COCOC(=O)C([NH3+])C1CC1", "proton_affinity_kcal_per_mol": 222.7}
{"substituent": "carboxy", "molecule": "NC(C(=O)OCC(=O)O)C1CC1", "product": "[NH3+]C(C(=O)OCC(=O)O)C1CC1", "proton_affinity_kcal_per_mol": 223.4}
{"substituent": "vinyl", "molecule": "C=CCOC(=O)C(N)C1CC1", "product": "C=CCOC(=O)C([NH3+])C1CC1", "proton_affinity_kcal_per_mol": 223.6}
{"substituent": "formyl", "molecule": "NC(C(=O)OCC=O)C1CC1", "product": "[NH3+]C(C(=O)OCC=O)C1CC1", "proton_affinity_kcal_per_mol": 223.6}
{"substituent": "hydroxymethyl", "molecule": "NC(C(=O)OCCO)C1CC1", "product": "[NH3+]C(C(=O)OCCO)C1CC1", "proton_affinity_kcal_per_mol": 223.8}
{"substituent": "ethyl", "molecule": "CCCOC(=O)C(N)C1CC1", "product": "CCCOC(=O)C([NH3+])C1CC1", "proton_affinity_kcal_per_mol": 224.0}
{"substituent": "isopropyl", "molecule": "CC(C)COC(=O)C(N)C1CC1", "product": "CC(C)COC(=O)C([NH3+])C1CC1", "proton_affinity_kcal_per_mol": 224.3}
{"substituent": "cyclopropyl", "molecule": "NC(C(=O)OCC1CC1)C1CC1", "product": "[NH3+]C(C(=O)OCC1CC1)C1CC1", "proton_affinity_kcal_per_mol": 224.4}
{"substituent": "phenyl", "molecule": "NC(C(=O)OCc1ccccc1)C1CC1", "product": "[NH3+]C(C(=O)OCc1ccccc1)C1CC1", "proton_affinity_kcal_per_mol": 224.7}
{"substituent": "amino", "molecule": "NCOC(=O)C(N)C1CC1", "product": "NCOC(=O)C([NH3+])C1CC1", "proton_affinity_kcal_per_mol": 224.7}
{"substituent": "acetoxy", "molecule": "CC(=O)OCOC(=O)C(N)C1CC1", "product": "CC(=O)OCOC(=O)C([NH3+])C1CC1", "proton_affinity_kcal_per_mol": 225.9}
{"substituent": "methoxycarbonyl", "molecule": "COC(=O)COC(=O)C(N)C1CC1", "product": "COC(=O)COC(=O)C([NH3+])C1CC1", "proton_affinity_kcal_per_mol": 226.5}
{"substituent": "acetyl", "molecule": "CC(=O)COC(=O)C(N)C1CC1", "product": "CC(=O)COC(=O)C([NH3+])C1CC1", "proton_affinity_kcal_per_mol": 226.9}
{"substituent": "aminomethyl", "molecule": "NCCOC(=O)C(N)C1CC1", "product": "NCCOC(=O)C([NH3+])C1CC1", "proton_affinity_kcal_per_mol": 229.3}
{"substituent": "carbamoyl", "molecule": "NC(=O)COC(=O)C(N)C1CC1", "product": "NC(=O)COC(=O)C([NH3+])C1CC1", "proton_affinity_kcal_per_mol": 229.3}
{"substituent": "acetamido", "molecule": "CC(=O)NCOC(=O)C(N)C1CC1", "product": "CC(=O)NCOC(=O)C([NH3+])C1CC1", "proton_affinity_kcal_per_mol": 229.8}